Tautomeric equilibria, computed (gas phase, 298.15 K, ±1.5 kJ/mol)

| tautomer A | tautomer B | ΔH (A to B) (kJ/mol) | ΔG (A to B) (kJ/mol) |
| --- | --- | --- | --- |
| N#CC=C(O)O | N#CCC(=O)O | -61.3 | -63.0 |
| NC=C(O)O | glycine, NCC(=O)O | -111.8 | -112.8 |
| N=CC(O)O | glycine, NCC(=O)O | -101.4 | -103.1 |
| OC(O)=CBr | O=C(O)CBr | -89.4 | -89.6 |
| OC(O)=CCl | O=C(O)CCl | -88.7 | -88.8 |
| OC(O)=COC(F)(F)F | O=C(O)COC(F)(F)F | -102.5 | -98.0 |
| C=CCC(=O)OC(=C)O | C=CCC(=O)OC(C)=O | -76.0 | -78.7 |
| C=CC=C(O)OC(C)=O | C=CCC(=O)OC(C)=O | -51.4 | -52.8 |
| C=CC=C(O)OC(=C)O | C=CCC(=O)OC(C)=O | -164.0 | -166.0 |
| CC(=O)OC(O)=CCN | CC(=O)OC(=O)CCN | -59.5 | -60.6 |
| C=C(O)OC(=O)CCN | CC(=O)OC(=O)CCN | -80.2 | -80.8 |
| C=C(O)OC(O)=CCN | CC(=O)OC(=O)CCN | -158.8 | -164.6 |
| C=C(O)OC(O)=CCl | CC(=O)OC(=O)CCl | -170.2 | -171.4 |
| C=C(O)OC(=O)CCl | CC(=O)OC(=O)CCl | -82.3 | -84.8 |
| CC(=O)OC(O)=CCl | CC(=O)OC(=O)CCl | -70.2 | -70.5 |
| C=C(O)OC(O)=CN | CC(=O)OC(=O)CN | -167.6 | -172.0 |
| CC(=O)OC(O)C=N | CC(=O)OC(=O)CN | -44.9 | -47.6 |
| C=C(O)OC(=O)CN | CC(=O)OC(=O)CN | -73.8 | -77.2 |
| CC(=O)OC(O)=CN | CC(=O)OC(=O)CN | -57.6 | -60.2 |
| CC(=O)OC(O)C=S | CC(=O)OC(=O)CS | -72.7 | -73.3 |
| C=C(O)OC(O)C=S | CC(=O)OC(=O)CS | -179.1 | -183.4 |
| C=C(O)OC(=O)CS | CC(=O)OC(=O)CS | -79.3 | -82.1 |
| CC(=O)OC(O)=CS | CC(=O)OC(=O)CS | -61.0 | -60.9 |
| C=C(O)OC(=O)CC | CCC(=O)OC(C)=O | -77.5 | -80.8 |
| C=C(O)OC(O)=CC | CCC(=O)OC(C)=O | -177.2 | -179.8 |
| CC=C(O)OC(C)=O | CCC(=O)OC(C)=O | -67.0 | -67.8 |
| C=C(O)OC(=O)CCC | CCCC(=O)OC(C)=O | -73.4 | -76.8 |
| CCC=C(O)OC(C)=O | CCCC(=O)OC(C)=O | -68.2 | -67.2 |
| C=C(O)OC(O)=CCC | CCCC(=O)OC(C)=O | -178.3 | -179.6 |